Tautomers (calculated, gas phase, 298.15 K, ±2 kJ/mol):

tautomer A	tautomer B	ΔH (A to B) (kJ/mol)	ΔG (A to B) (kJ/mol)	B at equilibrium (%)
COC(O)=CC=C(O)CO	COC(=O)CCC(=O)CO	-153	-150	>99
COC(O)=CCC(O)C=O	COC(=O)CCC(=O)CO	-122	-123	>99
COC(=O)CC=C(O)CO	COC(=O)CCC(=O)CO	-46	-48	>99
COC(=O)CCC(O)C=O	COC(=O)CCC(=O)CO	-19	-19	>99
COC(=O)CC=C(O)Oc1ccccc1	COC(=O)CCC(=O)Oc1ccccc1	-92	-94	>99
COC(O)=CCC(=O)Oc1ccccc1	COC(=O)CCC(=O)Oc1ccccc1	-106	-107	>99
COC(O)=CC=C(O)Oc1ccccc1	COC(=O)CCC(=O)Oc1ccccc1	-191	-195	>99
COC(O)=CCC(=O)S(C)(=O)=O	COC(=O)CCC(=O)S(C)(=O)=O	-102	-103	>99
COC(=O)CC=C(O)S(C)(=O)=O	COC(=O)CCC(=O)S(C)(=O)=O	-34	-34	>99
COC(O)=CC=C(O)S(C)(=O)=O	COC(=O)CCC(=O)S(C)(=O)=O	-109	-111	>99
COC(=O)CC=C(O)[Si](C)(C)C	COC(=O)CCC(=O)[Si](C)(C)C	-16	-19	>99
COC(O)=CCC(=O)[Si](C)(C)C	COC(=O)CCC(=O)[Si](C)(C)C	-102	-104	>99
COC(O)=CC=C(O)[Si](C)(C)C	COC(=O)CCC(=O)[Si](C)(C)C	-114	-113	>99
COCC(=O)CC=C(O)CC#N	COCC(=O)CCC(=O)CC#N	-35	-39	>99
COCC(O)=CCC(O)=CC#N	COCC(=O)CCC(=O)CC#N	-55	-60	>99
COC=C(O)CCC(=O)CC#N	COCC(=O)CCC(=O)CC#N	-36	-40	>99
COCC(O)=CC=C(O)CC#N	COCC(=O)CCC(=O)CC#N	-62	-67	>99
C=C(O)C(O)=CC=C(O)c1ccc(OC)cc1	COc1ccc(C(=O)CCC(=O)C(C)=O)cc1	-106	-109	>99
COc1ccc(C(=O)C=CC(=O)C(C)O)cc1	COc1ccc(C(=O)CCC(=O)C(C)=O)cc1	-52	-52	>99
COc1ccc(C(=O)CC=C(O)C(C)=O)cc1	COc1ccc(C(=O)CCC(=O)C(C)=O)cc1	-13	-14	>99
COc1ccc(C(=O)C=CC(O)=C(C)O)cc1	COc1ccc(C(=O)CCC(=O)C(C)=O)cc1	-44	-48	>99
COc1ccc(C(O)=CCC(=O)SC)cc1	COc1ccc(C(=O)CCC(=O)SC)cc1	-39	-41	>99
COc1ccc(C(=O)CC=C(O)SC)cc1	COc1ccc(C(=O)CCC(=O)SC)cc1	-76	-78	>99
COc1ccc(C(O)=CC=C(O)SC)cc1	COc1ccc(C(=O)CCC(=O)SC)cc1	-110	-111	>99
COc1ccc(C(O)=CC=CO)cc1	COc1ccc(C(=O)CCC=O)cc1	-63	-64	>99
COc1ccc(C(O)=CCC=O)cc1	COc1ccc(C(=O)CCC=O)cc1	-45	-47	>99
COc1ccc(C(=O)CC=CO)cc1	COc1ccc(C(=O)CCC=O)cc1	-28	-31	>99